**Calculated conformers (isolated molecules, atoms numbered as in the SMILES, hydrogens last, from a machine-learned potential, ±0.004 eV)**

C/C(O)=C\Br:

| conformer | shape | energy above the lowest (eV) |
| --- | --- | --- |
| 1 | C1-C2-O3-H9 -179° | 0.000 |
| 2 | C1-C2-O3-H9 0° | 0.054 |

10
C/C(O)=C\Br conformer 1, 0.000 eV
C 0.839 -0.515 -0.829
C 0.035 0.287 0.129
O 0.632 1.491 0.387
C -1.121 -0.049 0.705
Br -1.997 -1.686 0.407
H 0.964 0.046 -1.754
H 1.829 -0.692 -0.412
H 0.362 -1.464 -1.045
H 0.100 1.983 1.019
H -1.643 0.599 1.392

10
C/C(O)=C\Br conformer 2, 0.054 eV
C 1.080 0.338 0.024
C -0.330 -0.100 0.214
O -0.758 -0.206 1.512
C -1.219 -0.398 -0.734
Br -0.836 -0.318 -2.572
H 1.341 0.383 -1.028
H 1.226 1.327 0.462
H 1.757 -0.358 0.522
H -0.038 0.039 2.096
H -2.223 -0.707 -0.498

C/C(O)=C\C#N:

| conformer | shape | energy above the lowest (eV) |
| --- | --- | --- |
| 1 | C1-C2-O3-H10 -180° | 0.000 |
| 2 | C1-C2-O3-H10 -1° | 0.036 |

11
C/C(O)=C\C#N conformer 1, 0.000 eV
C 0.325 -1.154 0.645
C -0.006 -0.246 -0.483
O -0.009 -0.895 -1.668
C -0.275 1.068 -0.381
C -0.267 1.736 0.873
N -0.262 2.291 1.891
H 1.312 -1.584 0.486
H 0.308 -0.624 1.592
H -0.393 -1.972 0.673
H -0.225 -0.281 -2.375
H -0.507 1.662 -1.255

11
C/C(O)=C\C#N conformer 2, 0.036 eV
C -0.198 -0.378 1.138
C -0.374 0.404 -0.117
O -1.367 1.325 -0.126
C 0.364 0.273 -1.230
C 1.426 -0.669 -1.304
N 2.293 -1.437 -1.367
H 0.618 -1.088 1.047
H 0.015 0.296 1.969
H -1.114 -0.924 1.367
H -1.822 1.313 0.719
H 0.160 0.886 -2.094

C/C(O)=C/C1CCC1:

| conformer | shape | energy above the lowest (eV) |
| --- | --- | --- |
| 1 | C1-C2-O3-H12 178°; C2-C4-C5-C6 73° | 0.000 |
| 2 | C1-C2-O3-H12 1°; C2-C4-C5-C6 128° | 0.023 |
| 3 | C1-C2-O3-H12 -179°; C2-C4-C5-C6 -175° | 0.033 |
| 4 | C1-C2-O3-H12 180°; C2-C4-C5-C6 55° | 0.071 |
| 5 | C1-C2-O3-H12 -3°; C2-C4-C5-C6 83° | 0.109 |

C/C(O)=C/CCl:

| conformer | shape | energy above the lowest (eV) |
| --- | --- | --- |
| 1 | C1-C2-O3-H10 162°; C2-C4-C5-Cl6 64° | 0.000 |
| 2 | C1-C2-O3-H10 4°; C2-C4-C5-Cl6 111° | 0.066 |
| 3 | C1-C2-O3-H10 180°; C2-C4-C5-Cl6 0° | 0.096 |

13
C/C(O)=C/CCl conformer 1, 0.000 eV
C -1.815 -0.525 -0.696
C -0.472 0.028 -0.374
O -0.165 1.097 -1.155
C 0.351 -0.455 0.566
C 1.719 0.077 0.792
Cl 1.721 1.811 1.347
H -1.856 -0.800 -1.750
H -2.026 -1.403 -0.092
H -2.582 0.228 -0.522
H 0.552 1.596 -0.748
H 0.007 -1.269 1.184
H 2.247 -0.474 1.561
H 2.318 0.088 -0.115

13
C/C(O)=C/CCl conformer 2, 0.066 eV
C -0.935 1.444 -0.799
C -0.414 0.155 -0.261
O -1.077 -0.971 -0.668
C 0.626 0.045 0.571
C 1.128 -1.255 1.076
Cl 2.754 -1.632 0.385
H -1.976 1.590 -0.506
H -0.350 2.281 -0.429
H -0.888 1.445 -1.890
H -1.756 -0.724 -1.297
H 1.138 0.946 0.872
H 1.272 -1.251 2.152
H 0.478 -2.074 0.793

13
C/C(O)=C/CCl conformer 3, 0.096 eV
C 0.176 1.736 1.001
C 0.302 0.570 0.080
O 1.315 0.769 -0.801
C -0.501 -0.500 0.159
C -0.569 -1.769 -0.627
Cl 0.630 -1.954 -1.953
H -0.637 1.594 1.707
H -0.002 2.644 0.426
H 1.107 1.873 1.550
H 1.383 0.007 -1.386
H -1.253 -0.461 0.937
H -1.538 -1.876 -1.109
H -0.412 -2.632 0.016

C/C(O)=C\CCl:

| conformer | shape | energy above the lowest (eV) |
| --- | --- | --- |
| 1 | C1-C2-O3-H10 -180°; C2-C4-C5-Cl6 101° | 0.000 |
| 2 | C1-C2-O3-H10 0°; C2-C4-C5-Cl6 98° | 0.068 |

13
C/C(O)=C\CCl conformer 1, 0.000 eV
C 1.014 0.257 -1.229
C 0.718 -0.418 0.065
O 1.730 -1.272 0.392
C -0.362 -0.259 0.839
C -1.484 0.660 0.542
Cl -2.916 -0.217 -0.136
H 1.915 0.863 -1.135
H 1.205 -0.500 -1.988
H 0.194 0.883 -1.562
H 1.519 -1.701 1.226
H -0.451 -0.859 1.738
H -1.853 1.146 1.439
H -1.228 1.416 -0.190

13
C/C(O)=C\CCl conformer 2, 0.068 eV
C -0.181 0.721 1.287
C -0.706 0.395 -0.071
O -1.950 0.895 -0.343
C -0.106 -0.331 -1.019
C 1.240 -0.930 -0.887
Cl 1.166 -2.680 -0.420
H -0.100 1.802 1.413
H -0.868 0.342 2.046
H 0.792 0.278 1.471
H -2.264 1.389 0.416
H -0.652 -0.512 -1.935
H 1.778 -0.915 -1.829
H 1.849 -0.452 -0.129

C/C(O)=C/CO:

| conformer | shape | energy above the lowest (eV) |
| --- | --- | --- |
| 1 | C1-C2-O3-H10 -169°; C2-C4-C5-O6 -41°; C4-C5-O6-H14 -60°; hydrogen bond O3-H···O6 1.91 Å | 0.000 |
| 2 | C1-C2-O3-H10 171°; C2-C4-C5-O6 27°; C4-C5-O6-H14 -168°; hydrogen bond O3-H···O6 1.83 Å | 0.045 |
| 3 | C1-C2-O3-H10 180°; C2-C4-C5-O6 0°; C4-C5-O6-H14 -179°; hydrogen bond O3-H···O6 1.81 Å | 0.053 |
| 4 | C1-C2-O3-H10 -179°; C2-C4-C5-O6 115°; C4-C5-O6-H14 -42° | 0.146 |
| 5 | C1-C2-O3-H10 1°; C2-C4-C5-O6 118°; C4-C5-O6-H14 -56° | 0.177 |

14
C/C(O)=C/CO conformer 1, 0.000 eV
C 0.024 1.847 1.104
C -0.090 0.471 0.548
O -0.178 -0.465 1.529
C -0.109 0.168 -0.759
C -0.272 -1.232 -1.268
O 0.471 -2.194 -0.501
H 0.913 1.928 1.727
H 0.073 2.585 0.308
H -0.839 2.060 1.735
H -0.068 -1.335 1.115
H -0.028 0.974 -1.473
H -1.306 -1.569 -1.189
H 0.013 -1.292 -2.319
H 1.397 -1.947 -0.558

14
C/C(O)=C/CO conformer 2, 0.045 eV
C -2.117 -0.656 0.107
C -0.659 -0.423 -0.090
O -0.106 -1.378 -0.882
C 0.014 0.602 0.449
C 1.481 0.862 0.316
O 1.970 0.297 -0.909
H -2.550 0.100 0.756
H -2.630 -0.641 -0.854
H -2.277 -1.640 0.547
H 0.796 -1.093 -1.088
H -0.544 1.299 1.057
H 2.029 0.427 1.158
H 1.665 1.938 0.320
H 2.928 0.305 -0.887

14
C/C(O)=C/CO conformer 3, 0.053 eV
C -1.075 1.141 -1.574
C -0.438 0.160 -0.649
O -0.673 -1.115 -1.055
C 0.269 0.518 0.431
C 0.956 -0.366 1.422
O 0.765 -1.740 1.082
H -2.151 0.973 -1.611
H -0.883 2.162 -1.256
H -0.687 1.001 -2.583
H -0.239 -1.708 -0.426
H 0.367 1.578 0.621
H 2.026 -0.138 1.441
H 0.561 -0.178 2.425
H 1.202 -2.288 1.733

14
C/C(O)=C/CO conformer 4, 0.146 eV
C -1.211 -1.360 -1.144
C -0.687 -0.309 -0.227
O -1.628 0.032 0.700
C 0.537 0.230 -0.313
C 1.104 1.261 0.603
O 2.213 0.774 1.352
H -2.088 -0.989 -1.673
H -0.454 -1.652 -1.865
H -1.518 -2.234 -0.570
H -1.280 0.722 1.270
H 1.185 -0.134 -1.098
H 1.488 2.109 0.038
H 0.345 1.662 1.287
H 1.993 -0.114 1.641